## Computed acidities of OC=Cc1ccncc1 (gas phase, 298.15 K, ±2 kJ/mol)

| ion formed | atom | deprotonation enthalpy (kJ/mol) |
| --- | --- | --- |
| [O-]C=Cc1ccncc1 | O | 1395 |